Bond lengths and angles (computed, gas phase, atoms numbered as in the SMILES, hydrogens last):

**C[Si](C)(C)[C@@]1(CCCc2ccco2)O[C@H](C(N)=O)[C@@H]1S(N)(=O)=O**

bond: length (Å)
C1-Si2: 1.868
Si2-C3: 1.864
Si2-C4: 1.867
Si2-C5: 1.912
C5-C6: 1.518
C6-C7: 1.526
C7-C8: 1.529
C8-C9: 1.483
C9:C10: 1.357
C10:C11: 1.434
C11:C12: 1.353
C12:O13: 1.362
C5-O14: 1.487
O14-C15: 1.431
C15-C16: 1.522
C16-N17: 1.338
C16=O18: 1.222
C15-C19: 1.541
C19-S20: 1.776
S20-N21: 1.629
S20=O22: 1.431
S20=O23: 1.431
C19-C5: 1.563
O13:C9: 1.366

angle: value (degrees)
C1-Si2-C3: 110.2
C1-Si2-C4: 109.5
C1-Si2-C5: 106.5
C3-Si2-C4: 112.5
C3-Si2-C5: 108.1
C4-Si2-C5: 109.9
Si2-C5-C6: 116.1
Si2-C5-O14: 108.1
Si2-C5-C19: 111.6
C6-C5-O14: 108.0
C6-C5-C19: 119.6
O14-C5-C19: 89.4
C5-C6-C7: 115.0
C6-C7-C8: 110.9

**C[Si](C)(C)[C@@]1(CCCc2ccco2)O[C@H](C(N)=O)[C@H]1S(N)(=O)=O**

bond: length (Å)
C1-Si2: 1.871
Si2-C3: 1.862
Si2-C4: 1.864
Si2-C5: 1.930
C5-C6: 1.517
C6-C7: 1.526
C7-C8: 1.531
C8-C9: 1.486
C9:C10: 1.357
C10:C11: 1.434
C11:C12: 1.353
C12:O13: 1.363
C5-O14: 1.496
O14-C15: 1.433
C15-C16: 1.506
C16-N17: 1.341
C16=O18: 1.224
C15-C19: 1.528
C19-S20: 1.773
S20-N21: 1.629
S20=O22: 1.427
S20=O23: 1.428
C19-C5: 1.552
O13:C9: 1.366

angle: value (degrees)
C1-Si2-C3: 108.7
C1-Si2-C4: 109.8
C1-Si2-C5: 104.2
C3-Si2-C4: 111.1
C3-Si2-C5: 109.5
C4-Si2-C5: 113.2
Si2-C5-C6: 115.0
Si2-C5-O14: 106.5
Si2-C5-C19: 122.4
C6-C5-O14: 109.0
C6-C5-C19: 111.1
O14-C5-C19: 88.6
C5-C6-C7: 112.4
C6-C7-C8: 112.2

**O=C(c1ccn[nH]1)[C@@H]1C[C@@H](Cl)CN1**

bond: length (Å)
O1=C2: 1.215
C2-C3: 1.469
C3:C4: 1.387
C4:C5: 1.399
C5:N6: 1.339
N6:N7: 1.330
C2-C8: 1.534
C8-C9: 1.549
C9-C10: 1.525
C10-Cl11: 1.800
C10-C12: 1.523
C12-N13: 1.464
N7:C3: 1.358
N13-C8: 1.477

angle: value (degrees)
O1-C2-C3: 119.8
O1-C2-C8: 119.9
C3-C2-C8: 120.2
C2-C3-C4: 128.4
C2-C3-N7: 125.6
C4-C3-N7: 106.0
C3-C4-C5: 104.5
C4-C5-N6: 111.7
C5-N6-N7: 104.7
N6-N7-C3: 113.1
C2-C8-C9: 111.1
C2-C8-N13: 112.9
C9-C8-N13: 107.4
C8-C9-C10: 104.3

**O=C(c1ccn[nH]1)[C@@H]1C[C@H](Cl)CN1**

bond: length (Å)
O1=C2: 1.218
C2-C3: 1.466
C3:C4: 1.385
C4:C5: 1.404
C5:N6: 1.335
N6:N7: 1.331
C2-C8: 1.519
C8-C9: 1.551
C9-C10: 1.524
C10-Cl11: 1.778
C10-C12: 1.515
C12-N13: 1.462
N7:C3: 1.353
N13-C8: 1.461

angle: value (degrees)
O1-C2-C3: 120.3
O1-C2-C8: 122.0
C3-C2-C8: 117.7
C2-C3-C4: 134.0
C2-C3-N7: 120.0
C4-C3-N7: 106.0
C3-C4-C5: 104.5
C4-C5-N6: 111.6
C5-N6-N7: 104.6
N6-N7-C3: 113.3
C2-C8-C9: 110.8
C2-C8-N13: 112.5
C9-C8-N13: 105.5
C8-C9-C10: 103.0

**C=C[C@@H](OC/C=C/CCl)[Si](C)(C)C**

bond: length (Å)
C1=C2: 1.334
C2-C3: 1.495
C3-O4: 1.429
O4-C5: 1.425
C5-C6: 1.495
C6=C7: 1.333
C7-C8: 1.486
C8-Cl9: 1.800
C3-Si10: 1.903
Si10-C11: 1.865
Si10-C12: 1.868
Si10-C13: 1.862

angle: value (degrees)
C1-C2-C3: 125.0
C2-C3-O4: 112.5
C2-C3-Si10: 113.1
O4-C3-Si10: 105.7
C3-O4-C5: 112.7
O4-C5-C6: 110.3
C5-C6-C7: 123.6
C6-C7-C8: 123.2
C7-C8-Cl9: 110.0
C3-Si10-C11: 107.1
C3-Si10-C12: 108.3
C3-Si10-C13: 108.2
C11-Si10-C12: 110.5
C11-Si10-C13: 111.3

**O=S(=O)(N/C=N\O)c1cnc(COc2cnc(Br)o2)o1**

bond: length (Å)
O1=S2: 1.419
S2=O3: 1.418
S2-N4: 1.634
N4-C5: 1.398
C5=N6: 1.275
N6-O7: 1.403
S2-C8: 1.745
C8:C9: 1.354
C9:N10: 1.384
N10:C11: 1.294
C11-C12: 1.487
C12-O13: 1.440
O13-C14: 1.331
C14:C15: 1.347
C15:N16: 1.398
N16:C17: 1.287
C17-Br18: 1.843
C17:O19: 1.349
C11:O20: 1.357
O20:C8: 1.363
O19:C14: 1.377

angle: value (degrees)
O1-S2-O3: 123.6
O1-S2-N4: 106.6
O1-S2-C8: 108.3
O3-S2-N4: 107.5
O3-S2-C8: 105.2
N4-S2-C8: 104.0
S2-N4-C5: 119.2
N4-C5-N6: 123.8
C5-N6-O7: 110.3
S2-C8-C9: 132.7
S2-C8-O20: 118.6
C9-C8-O20: 108.7
C8-C9-N10: 108.5
C9-N10-C11: 104.6